Bond dissociation enthalpy by substituent (computed, isolated molecules, 298.15 K, ±0.5 kcal/mol)

substituent: molecule, product, bond dissociation enthalpy (kcal/mol)
methyl: CCC(=N)OCC#N, CC[C]=N + N#CC[O], 99.1
H: CC(=N)OCC#N, C[C]=N + N#CC[O], 99.6
bromo: N#CCOC(=N)CBr, N#CC[O] + N=[C]CBr, 100.6
oxiranyl: N#CCOC(=N)CC1CO1, N#CC[O] + N=[C]CC1CO1, 100.0
carboxy: N#CCOC(=N)CC(=O)O, N#CC[O] + N=[C]CC(=O)O, 100.5
vinyl: C=CCC(=N)OCC#N, C=CC[C]=N + N#CC[O], 100.8

hydroxymethyl: COCC(=O)CCO, COCC(=O)[CH]CO + [H], 93.1
H: COCC(C)=O, [CH2]C(=O)COC + [H], 95.6
isopropyl: COCC(=O)CC(C)C, COCC(=O)[CH]C(C)C + [H], 91.3
phenyl: COCC(=O)Cc1ccccc1, COCC(=O)[CH]c1ccccc1 + [H], 83.7
ethynyl: C#CCC(=O)COC, C#C[CH]C(=O)COC + [H], 84.5
mercapto: COCC(=O)CS, COCC(=O)[CH]S + [H], 80.6
trifluoromethyl: COCC(=O)CC(F)(F)F, COCC(=O)[CH]C(F)(F)F + [H], 97.5
tert-butyl: COCC(=O)CC(C)(C)C, COCC(=O)[CH]C(C)(C)C + [H], 91.6